Reaction enthalpies from bond strengths, computed (gas phase, 298.15 K, bond dissociation enthalpies in kJ/mol, from a machine-learned potential, ±3 kJ/mol):

CC(=O)Nc1cc(C(C)C)c(F)o1 + chloromethane (CCl) → methane (C) + CC(=O)Nc1cc(C(C)(C)Cl)c(F)o1; broken H-C in CC(=O)Nc1cc(C(C)C)c(F)o1 365.8, C-Cl in chloromethane (CCl) 349.7; formed H-C in methane (C) 438.0, C-Cl in CC(=O)Nc1cc(C(C)(C)Cl)c(F)o1 306.7; ΔH 715.5 - 744.7 = -29.2 kJ/mol